Isomers, calculated (isolated molecules, 298.15 K)

C8H9F (±0.19 kcal/mol):

isomer	enthalpy above the lowest of these (kcal/mol)
C#C[C@H]1C=CCC[C@H]1F	1.0
C#C[C@H]1C=CCC[C@@H]1F	0.0

C10H11NOS (±0.6 kcal/mol):

isomer	enthalpy above the lowest of these (kcal/mol)
CC(=O)CC(=S)c1ccc(N)cc1	8.0
CC(=O)CC(=S)Cc1ccncc1	18.9
NC(=O)CC(=S)Cc1ccccc1	0.0
CSCC(=C=O)c1ccc(N)cc1	22.6